Bond dissociation enthalpy by substituent, calculated (isolated molecules, 298.15 K, machine-learned potential, ±0.5 kcal/mol)

substituent: molecule, product, bond dissociation enthalpy (kcal/mol)
formyl: NC(CC=O)CCc1ccccc1, N[CH]CC=O + [CH2]Cc1ccccc1, 83.0
nitro: NC(CCc1ccccc1)C[N+](=O)[O-], N[CH]C[N+](=O)[O-] + [CH2]Cc1ccccc1, 80.6
dimethylamino: CN(C)CC(N)CCc1ccccc1, CN(C)C[CH]N + [CH2]Cc1ccccc1, 82.0
methoxycarbonyl: COC(=O)CC(N)CCc1ccccc1, COC(=O)C[CH]N + [CH2]Cc1ccccc1, 83.3
methylthio: CSCC(N)CCc1ccccc1, CSC[CH]N + [CH2]Cc1ccccc1, 81.5
H: CC(N)CCc1ccccc1, C[CH]N + [CH2]Cc1ccccc1, 83.4
methyl: CCC(N)CCc1ccccc1, CC[CH]N + [CH2]Cc1ccccc1, 83.9
hydroxy: NC(CO)CCc1ccccc1, N[CH]CO + [CH2]Cc1ccccc1, 84.4
mercapto: NC(CS)CCc1ccccc1, N[CH]CS + [CH2]Cc1ccccc1, 82.4
phenyl: NC(CCc1ccccc1)Cc1ccccc1, N[CH]Cc1ccccc1 + [CH2]Cc1ccccc1, 83.6
ethyl: CCCC(N)CCc1ccccc1, CCC[CH]N + [CH2]Cc1ccccc1, 83.4
acetamido: CC(=O)NCC(N)CCc1ccccc1, CC(=O)NC[CH]N + [CH2]Cc1ccccc1, 82.5

methyl: CCC(C)(C)C(C)(C)C, [CH2]C + C[C](C)C(C)(C)C, 81.8
hydroxymethyl: CC(C)(C)C(C)(C)CCO, C[C](C)C(C)(C)C + [CH2]CO, 82.1
ethynyl: C#CCC(C)(C)C(C)(C)C, C#C[CH2] + C[C](C)C(C)(C)C, 73.8
fluoro: CC(C)(C)C(C)(C)CF, C[C](C)C(C)(C)C + [CH2]F, 86.6
acetyl: CC(=O)CC(C)(C)C(C)(C)C, [CH2]C(C)=O + C[C](C)C(C)(C)C, 77.1
ethyl: CCCC(C)(C)C(C)(C)C, [CH2]CC + C[C](C)C(C)(C)C, 82.1
carboxy: CC(C)(C)C(C)(C)CC(=O)O, C[C](C)C(C)(C)C + [CH2]C(=O)O, 79.9
acetoxy: CC(=O)OCC(C)(C)C(C)(C)C, [CH2]OC(C)=O + C[C](C)C(C)(C)C, 84.2
carbamoyl: CC(C)(C)C(C)(C)CC(N)=O, C[C](C)C(C)(C)C + [CH2]C(N)=O, 80.1
methylthio: CSCC(C)(C)C(C)(C)C, [CH2]SC + C[C](C)C(C)(C)C, 75.5
trifluoromethyl: CC(C)(C)C(C)(C)CC(F)(F)F, C[C](C)C(C)(C)C + [CH2]C(F)(F)F, 84.9
vinyl: C=CCC(C)(C)C(C)(C)C, [CH2]C=C + C[C](C)C(C)(C)C, 68.9

acetyl: CC(=O)CC(=O)OCC=O, CC(=O)CC([O])=O + [CH2]C=O, 81.8
hydroxy: O=CCOC(=O)CO, [CH2]C=O + [O]C(=O)CO, 82.9
acetoxy: CC(=O)OCC(=O)OCC=O, CC(=O)OCC([O])=O + [CH2]C=O, 82.1
phenyl: O=CCOC(=O)Cc1ccccc1, [CH2]C=O + [O]C(=O)Cc1ccccc1, 80.0
ethynyl: C#CCC(=O)OCC=O, C#CCC([O])=O + [CH2]C=O, 80.3
aminomethyl: NCCC(=O)OCC=O, NCCC([O])=O + [CH2]C=O, 80.8
nitrooxy: O=CCOC(=O)CO[N+](=O)[O-], [CH2]C=O + [O]C(=O)CO[N+](=O)[O-], 83.2
azidocarbonyl: [N-]=[N+]=NC(=O)CC(=O)OCC=O, [N-]=[N+]=NC(=O)CC([O])=O + [CH2]C=O, 81.8
bromo: O=CCOC(=O)CBr, [CH2]C=O + [O]C(=O)CBr, 80.5
methylsulfonyl: CS(=O)(=O)CC(=O)OCC=O, CS(=O)(=O)CC([O])=O + [CH2]C=O, 82.9
cyclopropyl: O=CCOC(=O)CC1CC1, [CH2]C=O + [O]C(=O)CC1CC1, 80.0
carboxy: O=CCOC(=O)CC(=O)O, [CH2]C=O + [O]C(=O)CC(=O)O, 82.0